Geometry of C#CCC[SiH2]C(=C)C, C7H12Si, calculated (isolated molecules, Å, at the energy minimum)

20
C#CCC[SiH2]C(=C)C
H -2.2022 0.0937 1.2019
H 1.2884 -2.6604 -1.1502
H 1.8593 0.6612 -2.6245
H 0.7972 1.4342 -1.4427
C 0.5772 -0.7068 -1.5601
H -0.0716 -0.8291 2.1609
C -0.3603 1.9843 3.6559
H -2.1716 -0.7678 -1.6641
H -0.4705 2.7093 4.4229
C -0.1033 0.1686 1.7190
H 0.1350 0.8649 -2.9619
H 2.4475 -1.5594 -2.0727
H -1.2888 1.2665 0.2859
C -1.2472 0.2555 0.6985
H -1.1022 -2.3550 -0.1918
C 0.8635 0.6342 -2.1830
Si -1.0597 -0.9693 -0.7084
C -0.2303 1.1562 2.7895
C 1.4830 -1.6925 -1.5934
H 0.8566 0.3116 1.2184

Rotational constants (GHz): 2.968, 0.781, 0.728